# Calculated heats of reaction (isolated molecules, 298.15 K, from a machine-learned potential, ±2 kJ/mol)

reaction: type, reaction enthalpy (kJ/mol), Gibbs energy of reaction (kJ/mol), log10 K
- CC(=S)C(F)(F)F + C (methane) = CC(F)(F)F + CC=S: exchange of groups with methane, -13.1, -18.3, 3.2
- CC(=S)C(F)(F)F + ClCl (chlorine) = FC(F)(F)C(=S)CCl + Cl (hydrogen chloride): chlorination of a saturated carbon, -92.9, -90.1, 15.8